# Calculated electron affinities of radicals (isolated molecules, 298.15 K, from a machine-learned potential, ±0.4 kcal/mol)

{"radical": "[CH2]C(=O)n1cccc1", "anion": "[CH2-]C(=O)n1cccc1", "electron_affinity_kcal_per_mol": 52.6}
{"radical": "[CH2]S(=O)CN=CBr", "anion": "[CH2-]S(=O)CN=CBr", "electron_affinity_kcal_per_mol": 47.1}
{"radical": "CS(=O)[CH]N=CBr", "anion": "CS(=O)[CH-]N=CBr", "electron_affinity_kcal_per_mol": 52.3}